Computed geometry and vibrations (isolated molecules, Å, at the energy minimum)

CO/C(CF)=N\CC(C)(C)C, C8H16FNO:

Vibrational wavenumbers, cm⁻¹: 20, 42, 61, 94, 116, 186, 203, 219, 225, 268, 270, 294, 309, 334, 372, 379, 407, 456, 533, 593, 724, 786, 829, 918, 944, 953, 954, 962, 1003, 1041, 1056, 1070, 1102, 1127, 1182, 1207, 1213, 1254, 1264, 1300, 1327, 1329, 1384, 1398, 1400, 1412, 1427, 1467, 1484, 1488, 1493, 1496, 1502, 1510, 1512, 1518, 1521, 1528, 1737, 2999, 3021, 3023, 3028, 3042, 3050, 3072, 3093, 3096, 3097, 3103, 3117, 3120, 3138, 3164, 3171
Zero-point energy: 619 kJ/mol
Entropy at 298.15 K (vibrations below 60 cm^-1 counted as 60): 479.9 J/(mol K)
Rotational constants (GHz): 2.084, 0.505, 0.458

27
C8H16FNO
C 2.7838 -0.9959 -2.3923
O 1.8644 -0.4171 -1.4667
C 0.5578 -0.7738 -1.5174
C 0.0697 -1.6548 -2.6296
F 0.2588 -1.0403 -3.8623
N -0.2676 -0.3906 -0.6380
C 0.2463 0.4249 0.4530
C -0.8443 0.7521 1.4721
C -0.2157 1.5931 2.5789
C -1.4034 -0.5384 2.0628
C -1.9614 1.5407 0.7964
H 3.7498 -0.5719 -2.1414
H 2.8294 -2.0777 -2.2725
H 2.5234 -0.7455 -3.4165
H 0.5983 -2.6078 -2.6565
H -0.9921 -1.8168 -2.4806
H 0.6593 1.3552 0.0492
H 1.0727 -0.0933 0.9513
H 0.1941 2.5227 2.1803
H -0.9590 1.8498 3.3344
H 0.5921 1.0499 3.0722
H -1.8289 -1.1660 1.2812
H -2.1831 -0.3174 2.7931
H -0.6181 -1.1046 2.5680
H -1.5808 2.4793 0.3892
H -2.7497 1.7777 1.5124
H -2.3960 0.9665 -0.0206

Cc1ncc([N+](=O)[O-])c(B(O)O)c1C(C)(C)CC(N)=O, C11H16BN3O5:

Vibrational wavenumbers, cm⁻¹: 19, 42, 53, 82, 90, 137, 147, 166, 176, 195, 225, 242, 244, 260, 268, 279, 293, 301, 311, 319, 333, 370, 379, 396, 418, 468, 486, 509, 538, 544, 577, 583, 601, 614, 625, 649, 695, 732, 759, 780, 786, 796, 850, 873, 891, 935, 952, 956, 960, 998, 1020, 1032, 1041, 1063, 1094, 1112, 1141, 1164, 1197, 1199, 1225, 1238, 1278, 1294, 1326, 1354, 1390, 1396, 1405, 1409, 1413, 1421, 1431, 1452, 1488, 1494, 1501, 1508, 1520, 1527, 1544, 1566, 1585, 1630, 1640, 1732, 3028, 3038, 3060, 3064, 3101, 3110, 3137, 3137, 3153, 3168, 3182, 3216, 3606, 3624, 3751, 3847
Zero-point energy: 747 kJ/mol
Entropy at 298.15 K (vibrations below 60 cm^-1 counted as 60): 586.4 J/(mol K)
Rotational constants (GHz): 0.462, 0.317, 0.257

36
C11H16BN3O5
C -2.8585 -1.2229 -0.4875
C -1.3798 -1.4735 -0.3255
N -1.1214 -2.7917 -0.2753
C 0.1314 -3.2086 -0.3246
C 1.1549 -2.3046 -0.5280
N 2.4920 -2.8369 -0.7818
O 3.3432 -2.0375 -1.1580
O 2.6866 -4.0290 -0.6196
C 0.9622 -0.9278 -0.5279
B 2.2661 -0.0418 -0.8484
O 3.1260 0.3930 0.1055
O 2.3630 0.4372 -2.1249
C -0.3649 -0.4841 -0.3123
C -0.6797 1.0204 -0.1541
C -0.7397 1.6693 -1.5430
C -2.0010 1.3181 0.5762
C 0.4130 1.7657 0.6627
C 0.6708 1.2013 2.0469
N -0.0505 1.7380 3.0560
O 1.4839 0.3109 2.2655
H -3.3415 -0.9468 0.4472
H -3.0639 -0.4502 -1.2237
H -3.2962 -2.1562 -0.8281
H 0.3239 -4.2685 -0.2515
H 2.7882 0.2026 0.9959
H 3.1727 0.9412 -2.2367
H -1.5300 1.2099 -2.1374
H 0.2014 1.5484 -2.0756
H -0.9610 2.7344 -1.4510
H -2.8694 1.1657 -0.0518
H -2.1159 0.7249 1.4822
H -2.0076 2.3729 0.8568
H 0.0819 2.8016 0.7493
H 1.3621 1.7898 0.1404
H 0.0842 1.3756 3.9826
H -0.7265 2.4591 2.8995